# Computed reaction energies (gas phase, 298.15 K, ±1.8 to 4 kJ/mol)

reaction	type	heat of reaction (kJ/mol)	ΔG (kJ/mol)
CSC1(NN)CCCC1Cl + hydrogen chloride (Cl) → CSC1(NN)CCCC1 + chlorine (ClCl)	reverse of the chlorination of a saturated carbon	125.1	121.7
CS(=O)C1(NN)CCCC1 + water (O) → CSC1(NN)CCCC1 + hydrogen peroxide (OO)	reverse of the oxidation of the sulfur atom with hydrogen peroxide	215.0	207.0
NNC1(SCCl)CCCC1 + hydrogen chloride (Cl) → CSC1(NN)CCCC1 + chlorine (ClCl)	reverse of the chlorination of a saturated carbon	114.8	110.4
silylcyclopentane ([SiH3]C1CCCC1) → [SiH3]C1=CCCC1 + hydrogen ([H][H])	reverse of the hydrogenation of the C=C bond	98.7	63.5
[SiH3]C1=CC(Cl)CC1 + hydrogen chloride (Cl) → [SiH3]C1=CCCC1 + chlorine (ClCl)	reverse of the chlorination of a saturated carbon	130.2	128.3
[SiH3]C1(Br)CCCC1 → [SiH3]C1=CCCC1 + hydrogen bromide (Br)	reverse of the addition of hydrogen bromide to the C=C bond	59.0	12.6
OC1CCCC1[SiH3] → [SiH3]C1=CCCC1 + water (O)	reverse of the addition of water to the C=C bond	25.3	-21.2
[SiH3]C1=CCCC1Cl + hydrogen chloride (Cl) → [SiH3]C1=CCCC1 + chlorine (ClCl)	reverse of the chlorination of a saturated carbon	131.8	129.9
[SiH3]C1(Br)CCCC1Br → [SiH3]C1=CCCC1 + bromine (BrBr)	reverse of the addition of bromine to the C=C bond	111.4	62.9
OC1([SiH3])CCCC1 → [SiH3]C1=CCCC1 + water (O)	reverse of the addition of water to the C=C bond	13.9	-32.6
[SiH3]C1(Cl)CCCC1 → [SiH3]C1=CCCC1 + hydrogen chloride (Cl)	reverse of the addition of hydrogen chloride to the C=C bond	48.0	2.2
N#CCC(O)(O)c1ccc(N)cc1 + 2 water (O) → N#CCC(O)(O)c1ccc([N+](=O)[O-])cc1 + 3 hydrogen ([H][H])	reverse of the reduction of the nitro group with hydrogen	464.3	451.2
N#CCC(O)(O)c1ccc([N+](=O)[O-])c(Cl)c1 + hydrogen chloride (Cl) → N#CCC(O)(O)c1ccc([N+](=O)[O-])cc1 + chlorine (ClCl)	reverse of the chlorination of the aromatic ring	91.9	89.3
N#CCC(O)(O)c1ccc([N+](=O)[O-])cc1Cl + hydrogen chloride (Cl) → N#CCC(O)(O)c1ccc([N+](=O)[O-])cc1 + chlorine (ClCl)	reverse of the chlorination of the aromatic ring	101.4	96.8
N#CC(Cl)C(O)(O)c1ccc([N+](=O)[O-])cc1 + hydrogen chloride (Cl) → N#CCC(O)(O)c1ccc([N+](=O)[O-])cc1 + chlorine (ClCl)	reverse of the chlorination of a saturated carbon	93.0	89.1
CCC#N + O=[N+]([O-])c1ccc(C(O)O)cc1 → N#CCC(O)(O)c1ccc([N+](=O)[O-])cc1 + methane (C)	reverse of the exchange of groups with methane	-26.9	-15.4
N#CCC(O)(O)c1ccc([N+](=O)[O-])cc1[N+](=O)[O-] + water (O) → N#CCC(O)(O)c1ccc([N+](=O)[O-])cc1 + nitric acid (O[N+](=O)[O-])	reverse of the nitration of the aromatic ring with nitric acid	90.9	80.9
NC(=O)CC(O)(O)c1ccc([N+](=O)[O-])cc1 → N#CCC(O)(O)c1ccc([N+](=O)[O-])cc1 + water (O)	reverse of the addition of water to the C≡N bond	93.2	44.3
N#CC=C(O)c1ccc([N+](=O)[O-])cc1 + water (O) → N#CCC(O)(O)c1ccc([N+](=O)[O-])cc1	reverse of the loss of water	-40.1	8.1